Conformers (calculated, isolated molecules, atoms numbered as in the SMILES, hydrogens last, ±0.1 kcal/mol)

C#CCC(=O)[C@@H](O)C(=O)O:

| conformer | shape | relative energy (kcal/mol) |
| --- | --- | --- |
| 1 | C2-C3-C4-O5 119°; C3-C4-C6-O7 172°; C4-C6-O7-H15 5°; C4-C6-C8-O9 59°; C6-C8-O10-H16 0°; hydrogen bond O7-H···O5 1.96 Å; hydrogen bond O10-H···O7 1.90 Å | 0.00 |
| 2 | C2-C3-C4-O5 -4°; C3-C4-C6-O7 6°; C4-C6-O7-H15 135°; C4-C6-C8-O9 -136°; C6-C8-O10-H16 -12°; hydrogen bond O7-H···O9 2.01 Å; hydrogen bond O10-H···O5 1.84 Å | 1.36 |
| 3 | C2-C3-C4-O5 106°; C3-C4-C6-O7 -8°; C4-C6-O7-H15 125°; C4-C6-C8-O9 -132°; C6-C8-O10-H16 -10°; hydrogen bond O7-H···O9 2.03 Å; hydrogen bond O10-H···O5 1.93 Å | 1.71 |
| 4 | C2-C3-C4-O5 -108°; C3-C4-C6-O7 14°; C4-C6-O7-H15 137°; C4-C6-C8-O9 -138°; C6-C8-O10-H16 -14°; hydrogen bond O7-H···O9 2.00 Å; hydrogen bond O10-H···O5 1.82 Å | 2.07 |

C#CCC(=O)[C@@H](O)C1CCC1:

| conformer | shape | relative energy (kcal/mol) |
| --- | --- | --- |
| 1 | C2-C3-C4-O5 145°; C3-C4-C6-O7 180°; C4-C6-O7-H16 2°; C4-C6-C8-C9 -168°; hydrogen bond O7-H···O5 1.99 Å | 0.00 |
| 2 | C2-C3-C4-O5 144°; C3-C4-C6-O7 -180°; C4-C6-O7-H16 1°; C4-C6-C8-C9 -167°; hydrogen bond O7-H···O5 1.99 Å | 0.98 |
| 3 | C2-C3-C4-O5 -87°; C3-C4-C6-O7 175°; C4-C6-O7-H16 2°; C4-C6-C8-C9 -172°; hydrogen bond O7-H···O5 2.01 Å | 1.17 |
| 4 | C2-C3-C4-O5 132°; C3-C4-C6-O7 173°; C4-C6-O7-H16 7°; C4-C6-C8-C9 76°; hydrogen bond O7-H···O5 2.00 Å | 1.25 |
| 5 | C2-C3-C4-O5 16°; C3-C4-C6-O7 -179°; C4-C6-O7-H16 -2°; C4-C6-C8-C9 -167°; hydrogen bond O7-H···O5 1.99 Å | 1.41 |

C#CCC(=O)[C@@H](O)[C@@H]1CO1:

| conformer | shape | relative energy (kcal/mol) |
| --- | --- | --- |
| 1 | C2-C3-C4-O5 117°; C3-C4-C6-O7 172°; C4-C6-O7-H15 6°; C4-C6-C8-C9 143°; hydrogen bond O7-H···O5 2.01 Å | 0.00 |
| 2 | C2-C3-C4-O5 115°; C3-C4-C6-O7 172°; C4-C6-O7-H15 6°; C4-C6-C8-C9 144°; hydrogen bond O7-H···O5 2.01 Å | 0.00 |
| 3 | C2-C3-C4-O5 5°; C3-C4-C6-O7 178°; C4-C6-O7-H15 0°; C4-C6-C8-C9 146°; hydrogen bond O7-H···O5 1.98 Å | 0.39 |
| 4 | C2-C3-C4-O5 -7°; C3-C4-C6-O7 174°; C4-C6-O7-H15 4°; C4-C6-C8-C9 146°; hydrogen bond O7-H···O5 1.98 Å | 0.40 |
| 5 | C2-C3-C4-O5 -86°; C3-C4-C6-O7 -174°; C4-C6-O7-H15 -7°; C4-C6-C8-C9 149°; hydrogen bond O7-H···O5 2.01 Å | 0.89 |

C#CCC(=O)[C@@H](O)[C@H]1CO1:

| conformer | shape | relative energy (kcal/mol) |
| --- | --- | --- |
| 1 | C2-C3-C4-O5 140°; C3-C4-C6-O7 -173°; C4-C6-O7-H15 -2°; C4-C6-C8-C9 -124°; hydrogen bond O7-H···O5 1.98 Å | 0.00 |
| 2 | C2-C3-C4-O5 117°; C3-C4-C6-O7 -8°; C4-C6-O7-H15 81°; C4-C6-C8-C9 -162°; hydrogen bond O7-H···O10 2.21 Å | 1.00 |
| 3 | C2-C3-C4-O5 129°; C3-C4-C6-O7 160°; C4-C6-O7-H15 23°; C4-C6-C8-C9 -37°; hydrogen bond O7-H···O5 2.08 Å | 1.69 |
| 4 | C2-C3-C4-O5 132°; C3-C4-C6-O7 176°; C4-C6-O7-H15 5°; C4-C6-C8-C9 90°; hydrogen bond O7-H···O5 2.01 Å | 1.99 |

C#CCC(=O)[C@@H](O)CC:

| conformer | shape | relative energy (kcal/mol) |
| --- | --- | --- |
| 1 | C2-C3-C4-O5 143°; C3-C4-C6-O7 180°; C4-C6-O7-H14 1°; C4-C6-C8-C9 -59°; hydrogen bond O7-H···O5 2.01 Å | 0.00 |
| 2 | C2-C3-C4-O5 145°; C3-C4-C6-O7 180°; C4-C6-O7-H14 1°; C4-C6-C8-C9 179°; hydrogen bond O7-H···O5 2.00 Å | 0.04 |
| 3 | C2-C3-C4-O5 -87°; C3-C4-C6-O7 174°; C4-C6-O7-H14 3°; C4-C6-C8-C9 -64°; hydrogen bond O7-H···O5 2.02 Å | 1.22 |
| 4 | C2-C3-C4-O5 15°; C3-C4-C6-O7 -180°; C4-C6-O7-H14 -3°; C4-C6-C8-C9 -59°; hydrogen bond O7-H···O5 2.00 Å | 1.27 |
| 5 | C2-C3-C4-O5 16°; C3-C4-C6-O7 -178°; C4-C6-O7-H14 -4°; C4-C6-C8-C9 -179°; hydrogen bond O7-H···O5 1.99 Å | 1.50 |

C#CCC(=O)[C@@H](O)CC(C)=O:

| conformer | shape | relative energy (kcal/mol) |
| --- | --- | --- |
| 1 | C2-C3-C4-O5 143°; C3-C4-C6-O7 -176°; C4-C6-O7-H16 -7°; C4-C6-C8-C9 -60°; C6-C8-C9-C10 -116°; hydrogen bond O7-H···O5 1.97 Å | 0.00 |
| 2 | C2-C3-C4-O5 -118°; C3-C4-C6-O7 49°; C4-C6-O7-H16 76°; C4-C6-C8-C9 -61°; C6-C8-C9-C10 148°; hydrogen bond O7-H···O11 1.95 Å | 0.73 |
| 3 | C2-C3-C4-O5 -12°; C3-C4-C6-O7 23°; C4-C6-O7-H16 71°; C4-C6-C8-C9 -62°; C6-C8-C9-C10 162°; hydrogen bond O7-H···O11 2.03 Å | 0.95 |
| 4 | C2-C3-C4-O5 -3°; C3-C4-C6-O7 19°; C4-C6-O7-H16 -174°; C4-C6-C8-C9 175°; C6-C8-C9-C10 -171°; hydrogen bond O7-H···O11 2.07 Å | 1.40 |
| 5 | C2-C3-C4-O5 95°; C3-C4-C6-O7 29°; C4-C6-O7-H16 68°; C4-C6-C8-C9 -63°; C6-C8-C9-C10 159°; hydrogen bond O7-H···O11 2.05 Å | 1.63 |